## Calculated torsional profiles (isolated molecules, the rest relaxed at each angle, atoms numbered as in the SMILES, hydrogens last, ±0.004 eV)

### COC[C@@H](F)Cl

O2-C3-C4-F5 angle (degrees)  energy (eV)
0                            0.235
30                           0.140
60                           0.000
90                           0.044
120                          0.148
150                          0.115
180                          0.067
210                          0.142
240                          0.253
270                          0.185
300                          0.108
330                          0.153

### CC#CCC(=O)OC

C4-C5-O7-C8 angle (degrees)  energy (eV)
0                            0.349
30                           0.393
60                           0.520
90                           0.553
120                          0.382
150                          0.112
180                          0.000
210                          0.112
240                          0.382
270                          0.553
300                          0.520
330                          0.393